Enthalpies of isomers, calculated (isolated molecules, 298.15 K)

C5H8F3NO (±0.5 kcal/mol):

isomer	relative enthalpy (kcal/mol)
CCC(=O)NCC(F)(F)F	0.0
NCCO/C=C/C(F)(F)F	35.7

C6H11OP (±0.18 kcal/mol):

isomer	relative enthalpy (kcal/mol)
C=C(O)/C=C\P(C)C	0.0
C=C(O)/C=C/P(C)C	0.2

C7H12O2 (±0.19 kcal/mol):

isomer	relative enthalpy (kcal/mol)
CCCC(=O)/C=C/CO	0.0
CCCC(=O)/C=C\CO	0.3

C17H23N3O3 (±0.3 kcal/mol):

isomer	relative enthalpy (kcal/mol)
CN[C@H](O)[C@H]1[C@@H](Nc2ccco2)CC[C@@H]1OCc1ccncc1	0.0
CN[C@H](O)[C@H]1[C@H](OCc2ccncc2)CC[C@@H]1Nc1ccco1	0.0
CN[C@H](O)[C@@H]1[C@H](Nc2ccco2)CC[C@@H]1OCc1ccncc1	2.0
CN[C@H](O)[C@@H]1[C@H](OCc2ccncc2)CC[C@@H]1Nc1ccco1	3.0